Electron affinities of radicals (computed, isolated molecules, 298.15 K, from a machine-learned potential, ±0.5 kcal/mol):

| radical | anion | electron affinity (kcal/mol) |
| --- | --- | --- |
| O=C([CH]O)C(O)B(O)O | O=C([CH-]O)C(O)B(O)O | 47.3 |
| O=C(CO)[C](O)B(O)O | O=C(CO)[C-](O)B(O)O | 52.7 |
| [O]C(B(O)O)C(=O)CO | O=C(CO)C([O-])B(O)O | 75.5 |
| [O]B(O)C(O)C(=O)CO | O=C(CO)C(O)B([O-])O | 86.4 |